**Isomers of C4H5F3O3, computed (gas phase, 298.15 K, ±0.5 kcal/mol)**

isomer: ΔH relative to the lowest isomer listed (kcal/mol)
- CC(=O)OCOC(F)(F)F: 0.0
- CC(=O)[C@H](O)OC(F)(F)F: 6.8
- O=CCC(O)(O)C(F)(F)F: 8.0
- O=C(CO)[C@H](O)C(F)(F)F: 15.6
- O=C[C@H](O)[C@@H](O)C(F)(F)F: 16.8
- FC(F)(F)O[C@H]1COCO1: 21.3
- OC[C@H]1O[C@@H]1OC(F)(F)F: 37.0
- FC(F)(F)OC1COOC1: 75.7